## Enthalpies of isomers of C14H26ClN5O2S (calculated, gas phase, 298.15 K, ±0.3 kcal/mol)

isomer,enthalpy above the lowest of these (kcal/mol)
CS[C@H](O)CCc1[nH]nnc1N(C)[C@H]1CC[C@@H](O)[C@](Cl)(CN)C1,1.8
CS[C@H](O)CCc1[nH]nnc1N(C)[C@H]1CC[C@@H](O)[C@@](Cl)(CN)C1,3.0
CS[C@H](O)CCc1[nH]nnc1N(C)[C@H]1CC[C@H](O)[C@@](Cl)(CN)C1,3.0
CS[C@H](O)CCc1[nH]nnc1N(C)[C@H]1CC[C@H](O)[C@](Cl)(CN)C1,0.0